## Bond dissociation enthalpies, computed (isolated molecules, 298.15 K, ±1.9 kJ/mol)

### NC=C=CCCCO

bond  radicals formed        bond dissociation enthalpy (kJ/mol)
O-H   NC=C=CCCC[O] + [H]     439.8
C-H   NC=C=CC[CH]CO + [H]    410.3
C-O   [CH2]CCC=C=CN + [OH]   398.1
C-H   NC=C=CCC[CH]O + [H]    393.6
C-H   N[C]=C=CCCCO + [H]     374.3
C-C   [CH2]CC=C=CN + [CH2]O  364.9
C-H   NC=C=C[CH]CCO + [H]    360.8
N-H   [NH]C=C=CCCCO + [H]    359.0
C-H   NC=C=[C]CCCO + [H]     351.9
C-C   [CH2]C=C=CN + [CH2]CO  323.3
C-N   [NH2] + [CH]=C=CCCCO   322.1
C-C   [CH]=C=CN + [CH2]CCO   316.2

### C=CCC(=O)NC

bond  radicals formed        bond dissociation enthalpy (kJ/mol)
C-H   [CH]=CCC(=O)NC + [H]   464.1
N-H   C=CCC(=O)[N]C + [H]    450.5
C-H   C=[C]CC(=O)NC + [H]    448.1
C-C   [CH]=C + [CH2]C(=O)NC  403.6
C-N   C=CC[C]=O + C[NH]      402.5
C-N   C=CCC([NH])=O + [CH3]  398.3
C-H   [CH2]NC(=O)CC=C + [H]  387.3
C-H   C=C[CH]C(=O)NC + [H]   348.3
C-C   [CH2]C=C + CN[C]=O     303.1